One bond to hydrogen stretched or pressed: calculated positions (nm) and forces (kJ/mol/nm, ±9); atoms in the order of the SMILES, hydrogens last

molecule                                  bond     relaxed length (nm)  length (nm)  force on H, away from its neighbour (kJ/mol/nm)  energy above the relaxed shape (kJ/mol)
O=C(O)CCOO                                C5–H11   0.1088               0.1002       3561                                             14.1
CC(=O)C[C@@H](Br)c1ccc(N)cc1              C4–H18   0.1089               0.1198       -2541                                            15.2
OC/N=C\Oc1ccccc1                          C10–H19  0.1080               0.1187       -2688                                            16.0
Cc1ccc(C(=O)/C=C/[C@@H](O)[C@@H]2CO2)cc1  C9–H23   0.1084               0.0999       3691                                             14.7

O=C(O)CCOO

{"atoms": ["O", "C", "O", "C", "C", "O", "O", "H", "H", "H", "H", "H", "H"],
 "positions": [[-0.135, 0.0996, 0.0262], [-0.0906, 0.0432, -0.0709], [-0.1503, 0.0514, -0.1909], [0.0339, -0.0406, -0.0771], [0.0934, -0.078, 0.0576], [0.1387, 0.0356, 0.1295], [0.0435, 0.0652, 0.2341], [-0.2269, 0.1091, -0.1797], [0.0115, -0.1303, -0.135], [0.1068, 0.0161, -0.1351], [0.0287, -0.129, 0.1146], [0.1812, -0.1403, 0.0403], [-0.0293, 0.1023, 0.1815]],
 "forces": [[-11.0, -5.0, -12.0], [22.0, -14.0, 2.0], [5.0, 6.0, 20.0], [16.0, 19.0, -43.0], [2184.0, 1697.0, -1911.0], [88.0, 96.0, -21.0], [-24.0, -38.0, -7.0], [-7.0, 1.0, -5.0], [2.0, 7.0, -6.0], [1.0, 2.0, -14.0], [-2311.0, -1794.0, 2031.0], [29.0, 24.0, -37.0], [7.0, -1.0, 6.0]]}

CC(=O)C[C@@H](Br)c1ccc(N)cc1

{"atoms": ["C", "C", "O", "C", "C", "Br", "C", "C", "C", "C", "N", "C", "C", "H", "H", "H", "H", "H", "H", "H", "H", "H", "H", "H", "H"],
 "positions": [[-0.025, -0.2005, -0.209], [-0.1005, -0.2211, -0.081], [-0.2213, -0.2171, -0.0749], [-0.0185, -0.2451, 0.0453], [-0.0507, -0.1353, 0.1457], [0.0382, -0.1783, 0.3159], [-0.0119, 0.001, 0.0976], [-0.1104, 0.0955, 0.0707], [-0.078, 0.2203, 0.019], [0.0549, 0.2536, -0.0069], [0.088, 0.3764, -0.0639], [0.1543, 0.1589, 0.0199], [0.1211, 0.0347, 0.0713], [0.0428, -0.2841, -0.2265], [-0.0938, -0.1894, -0.2922], [0.0365, -0.1108, -0.199], [-0.0466, -0.3422, 0.0861], [0.0988, -0.2461, 0.0212], [-0.1567, -0.1381, 0.1693], [-0.2142, 0.071, 0.0896], [-0.1562, 0.2922, -0.0017], [0.0206, 0.4493, -0.0478], [0.1816, 0.4077, -0.0445], [0.258, 0.1833, 0.0004], [0.1997, -0.0363, 0.0934]],
 "forces": [[-1.0, 21.0, 0.0], [123.0, -8.0, -73.0], [-18.0, -5.0, 38.0], [2211.0, 12.0, -437.0], [131.0, -19.0, -15.0], [-8.0, 4.0, -4.0], [-3.0, 13.0, -15.0], [-18.0, 8.0, 6.0], [8.0, -9.0, 5.0], [-8.0, -13.0, -2.0], [27.0, 32.0, -1.0], [-17.0, -16.0, 13.0], [3.0, 9.0, 0.0], [0.0, -11.0, 2.0], [-13.0, 4.0, -13.0], [-3.0, -3.0, 7.0], [88.0, -8.0, -13.0], [-2487.0, 8.0, 522.0], [-9.0, -13.0, -11.0], [12.0, 5.0, -5.0], [-1.0, 1.0, -2.0], [1.0, -2.0, -1.0], [-25.0, -13.0, -6.0], [5.0, 3.0, 0.0], [1.0, 0.0, 5.0]]}

OC/N=C\Oc1ccccc1

{"atoms": ["O", "C", "N", "C", "O", "C", "C", "C", "C", "C", "C", "H", "H", "H", "H", "H", "H", "H", "H", "H"],
 "positions": [[0.1055, 0.4461, 0.1107], [0.1107, 0.3155, 0.0598], [0.0674, 0.2212, 0.1606], [0.0382, 0.1045, 0.1244], [0.0484, 0.0619, -0.0049], [-0.008, -0.0608, -0.0352], [-0.1344, -0.0957, 0.0102], [-0.187, -0.2196, -0.0256], [-0.1147, -0.306, -0.1068], [0.0112, -0.2684, -0.1528], [0.0654, -0.1457, -0.1169], [0.1355, 0.4414, 0.2018], [0.0463, 0.3134, -0.0281], [0.2124, 0.2891, 0.029], [0.0055, 0.029, 0.1951], [-0.1916, -0.0268, 0.0707], [-0.2853, -0.2476, 0.0094], [-0.1561, -0.4017, -0.1346], [0.0734, -0.3416, -0.2226], [0.1631, -0.1147, -0.1508]],
 "forces": [[2.0, 14.0, 17.0], [1.0, -7.0, -13.0], [0.0, 8.0, 10.0], [0.0, -9.0, -12.0], [4.0, -12.0, -11.0], [-30.0, -16.0, 11.0], [2.0, -24.0, -9.0], [26.0, 52.0, 5.0], [54.0, -93.0, -70.0], [1297.0, -1542.0, -1464.0], [64.0, -30.0, -50.0], [-4.0, 2.0, -11.0], [2.0, 0.0, 0.0], [-1.0, -1.0, 0.0], [2.0, -7.0, 10.0], [-6.0, 8.0, 8.0], [-3.0, -5.0, -2.0], [-10.0, 1.0, 2.0], [-1410.0, 1655.0, 1580.0], [12.0, 5.0, 0.0]]}

Cc1ccc(C(=O)/C=C/[C@@H](O)[C@@H]2CO2)cc1

{"atoms": ["C", "C", "C", "C", "C", "C", "O", "C", "C", "C", "O", "C", "C", "O", "C", "C", "H", "H", "H", "H", "H", "H", "H", "H", "H", "H", "H", "H", "H", "H"],
 "positions": [[-0.442, 0.0556, 0.3299], [-0.3133, 0.0223, 0.26], [-0.2029, -0.0235, 0.3326], [-0.0848, -0.0571, 0.2688], [-0.0731, -0.0446, 0.1301], [0.0559, -0.0842, 0.0666], [0.1395, -0.1459, 0.1303], [0.0803, -0.0461, -0.075], [0.1854, -0.0965, -0.14], [0.2205, -0.0636, -0.2811], [0.1262, 0.0253, -0.3359], [0.3599, -0.0044, -0.2871], [0.3809, 0.1391, -0.2733], [0.3844, 0.0757, -0.4028], [-0.1826, 0.0017, 0.0572], [-0.3014, 0.0342, 0.1218], [-0.4237, 0.1137, 0.42], [-0.5084, 0.1124, 0.2651], [-0.4941, -0.0355, 0.3597], [-0.2103, -0.0328, 0.4402], [0.0003, -0.0936, 0.3245], [0.014, 0.0225, -0.1255], [0.2454, -0.1604, -0.0921], [0.2223, -0.157, -0.339], [0.1668, 0.061, -0.4157], [0.4407, -0.0719, -0.2611], [0.4766, 0.1758, -0.2391], [0.2952, 0.203, -0.2569], [-0.1771, 0.0114, -0.0502], [-0.3857, 0.0693, 0.0639]],
 "forces": [[-14.0, -16.0, 4.0], [8.0, -3.0, -19.0], [-7.0, 6.0, 4.0], [0.0, -11.0, 15.0], [14.0, -7.0, 1.0], [-33.0, 34.0, -26.0], [33.0, -20.0, 5.0], [-48.0, 66.0, -67.0], [-2143.0, 2249.0, -1668.0], [-66.0, 53.0, 2.0], [19.0, -7.0, -12.0], [15.0, 16.0, -2.0], [14.0, 7.0, -6.0], [-4.0, -5.0, 0.0], [7.0, 2.0, -11.0], [2.0, -5.0, 27.0], [2.0, 9.0, 4.0], [3.0, -2.0, 3.0], [5.0, 12.0, -6.0], [1.0, -1.0, -8.0], [-6.0, 4.0, -5.0], [-5.0, -5.0, 18.0], [2231.0, -2361.0, 1752.0], [3.0, -12.0, -10.0], [-7.0, 1.0, 4.0], [-2.0, -3.0, 2.0], [-1.0, -5.0, 4.0], [-9.0, -2.0, -2.0], [-1.0, -2.0, -2.0], [-14.0, 7.0, -5.0]]}